**Conformers, calculated (isolated molecules, atoms numbered as in the SMILES, hydrogens last, from a machine-learned potential, ±0.1 kcal/mol)**

**N#CC[C@@H](O)C#N**

| conformer | shape | ΔE (kcal/mol) |
| --- | --- | --- |
| 1 | C2-C3-C4-O5 -58°; C3-C4-O5-H11 65° | 0.00 |
| 2 | C2-C3-C4-O5 61°; C3-C4-O5-H11 -69° | 0.46 |
| 3 | C2-C3-C4-O5 67°; C3-C4-O5-H11 -171° | 0.50 |
| 4 | C2-C3-C4-O5 174°; C3-C4-O5-H11 177° | 0.66 |
| 5 | C2-C3-C4-O5 -62°; C3-C4-O5-H11 172° | 1.44 |

**N#CCC[C@@H](C#N)C(F)F**

| conformer | shape | ΔE (kcal/mol) |
| --- | --- | --- |
| 1 | C2-C3-C4-C5 60°; C3-C4-C5-C6 62°; C4-C5-C8-F9 62° | 0.00 |
| 2 | C2-C3-C4-C5 -55°; C3-C4-C5-C6 173°; C4-C5-C8-F9 70° | 1.16 |
| 3 | C2-C3-C4-C5 178°; C3-C4-C5-C6 59°; C4-C5-C8-F9 176° | 1.30 |
| 4 | C2-C3-C4-C5 -68°; C3-C4-C5-C6 -49°; C4-C5-C8-F9 172° | 1.48 |
| 5 | C2-C3-C4-C5 174°; C3-C4-C5-C6 -53°; C4-C5-C8-F9 56° | 1.71 |